## Bonds broken and formed (calculated, isolated molecules, 298.15 K, bond dissociation enthalpies in kcal/mol, ±0.5 kcal/mol)

O=[N+]([O-])CNS(=O)(=O)CCl + C (methane) -> CC[N+](=O)[O-] + NS(=O)(=O)CCl
Broken: C-N in O=[N+]([O-])CNS(=O)(=O)CCl 90.7, C-H in C (methane) 104.7
Formed: C-C in CC[N+](=O)[O-] 91.1, N-H in NS(=O)(=O)CCl 107.7
ΔH = 195.4 - 198.8 = -3.4 kcal/mol